Isomers (calculated, isolated molecules, 298.15 K):

C5H12N2O3 (±0.02 eV):

isomer	ΔH relative to the lowest isomer listed (eV)
CO[C@H](N)C(=O)OCCN	0.359
CN(C)[C@H](N)C(=O)OCO	0.215
NC[C@H](N)C(=O)OCCO	0.000

C16H15N (±0.012 eV):

isomer	ΔH relative to the lowest isomer listed (eV)
C(=C\[C@]12CC[C@H]1C2)/c1ccnc2ccccc12	0.015
C(=C/[C@]12CC[C@H]1C2)/c1ccnc2ccccc12	0.000

C12H18N6O3S2 (±0.014 eV):

isomer	ΔH relative to the lowest isomer listed (eV)
N[C@H](/N=N/[C@@H]1CC[C@H]2CSC[C@@H]2C1)S(=O)(=O)c1ncc(O)nn1	0.267
N[C@H](/N=N/[C@@H]1CC[C@@H]2CSC[C@H]2C1)S(=O)(=O)c1ncc(O)nn1	0.209
N[C@H](/N=N/[C@H]1CC[C@H]2CSC[C@@H]2C1)S(=O)(=O)c1ncc(O)nn1	0.000

C12H15F5N4O2S (±0.015 eV):

isomer	ΔH relative to the lowest isomer listed (eV)
FC(F)[C@H]1S[C@]2(OC(F)(F)F)CNCC[C@H]2[C@H]1NCc1conn1	0.189
FC(F)[C@H]1S[C@]2(OC(F)(F)F)CNCC[C@@H]2[C@H]1NCc1conn1	0.012
FC(F)[C@H]1S[C@]2(OC(F)(F)F)CNCC[C@@H]2[C@@H]1NCc1conn1	0.001
FC(F)[C@H]1S[C@@]2(OC(F)(F)F)CNCC[C@H]2[C@@H]1NCc1conn1	0.000

C14H21N3OS (±0.013 eV):

isomer	ΔH relative to the lowest isomer listed (eV)
CSc1cnc(NC[C@H]2CCC[C@@H]3CCO[C@H]32)cn1	0.138
CSc1cnc(NC[C@H]2CCC[C@@H]3CCO[C@@H]32)cn1	0.023
CSc1cnc(NC[C@H]2CCC[C@H]3CCO[C@@H]32)cn1	0.013
CSc1cnc(NC[C@H]2CCC[C@H]3CCO[C@H]32)cn1	0.000

C8H15BrClN (±0.009 eV):

isomer	ΔH relative to the lowest isomer listed (eV)
CN(C)[C@H]1CCC[C@](Cl)(Br)C1	0.000
CN(C)[C@H]1CCC[C@@](Cl)(Br)C1	0.000

C8H12O (±0.018 eV):

isomer	ΔH relative to the lowest isomer listed (eV)
C/C=C/[C@H](C=O)C1CC1	0.654
C=CC/C=C/C(=O)CC	0.070
C=C(C)/C=C/[C@H](C)C=O	0.065
C=C/C=C(/C=O)C(C)C	0.000

C7H13NO3 (±0.009 eV):

isomer	ΔH relative to the lowest isomer listed (eV)
COC[C@H]1CC[C@@H]([N+](=O)[O-])C1	0.000
COC[C@H]1CC[C@H]([N+](=O)[O-])C1	0.000